Conformers (calculated, gas phase, atoms numbered as in the SMILES, hydrogens last, ±0.4 kJ/mol):

CCC(=O)[C@]1(N(C)C)CCCO1:

conformer	shape	relative energy (kJ/mol)
1	C1-C2-C3-O4 -4°; C2-C3-C5-N6 48°; C3-C5-N6-C7 63°	0.00
2	C1-C2-C3-O4 -8°; C2-C3-C5-N6 -103°; C3-C5-N6-C7 62°	0.79
3	C1-C2-C3-O4 6°; C2-C3-C5-N6 -50°; C3-C5-N6-C7 172°	1.15
4	C1-C2-C3-O4 -113°; C2-C3-C5-N6 38°; C3-C5-N6-C7 -172°	7.45

CCC(=O)[C@H]1[C@H](CO)CCCC[C@H]1Sc1cnc2c(n1)SC2:

conformer	shape	relative energy (kJ/mol)
1	C1-C2-C3-O4 -62°; C2-C3-C5-C6 167°; C5-C6-C7-O8 50°; C6-C7-O8-H32 46°; C12-C13-S14-C15 -73°; hydrogen bond O8-H···O4 2.20 Å	0.00
2	C1-C2-C3-O4 -4°; C2-C3-C5-C6 146°; C5-C6-C7-O8 175°; C6-C7-O8-H32 -174°; C12-C13-S14-C15 -146°	1.77
3	C1-C2-C3-O4 -2°; C2-C3-C5-C6 -82°; C5-C6-C7-O8 -53°; C6-C7-O8-H32 82°; C12-C13-S14-C15 -80°; hydrogen bond O8-H···O4 2.21 Å	3.88
4	C1-C2-C3-O4 128°; C2-C3-C5-C6 177°; C5-C6-C7-O8 170°; C6-C7-O8-H32 -69°; C12-C13-S14-C15 -74°	6.42
5	C1-C2-C3-O4 -147°; C2-C3-C5-C6 141°; C5-C6-C7-O8 171°; C6-C7-O8-H32 -66°; C12-C13-S14-C15 -150°	7.18

CCC(=O)[C@H]1[C@@H](CO)CCCC[C@H]1Sc1cnc2c(n1)SC2:

conformer	shape	relative energy (kJ/mol)
1	C1-C2-C3-O4 2°; C2-C3-C5-C6 119°; C5-C6-C7-O8 62°; C6-C7-O8-H32 174°; C12-C13-S14-C15 -164°	0.00
2	C1-C2-C3-O4 3°; C2-C3-C5-C6 110°; C5-C6-C7-O8 -53°; C6-C7-O8-H32 -171°; C12-C13-S14-C15 -159°	1.54
3	C1-C2-C3-O4 -7°; C2-C3-C5-C6 126°; C5-C6-C7-O8 89°; C6-C7-O8-H32 -44°; C12-C13-S14-C15 -167°; hydrogen bond O8-H···O4 2.05 Å	7.67
4	C1-C2-C3-O4 8°; C2-C3-C5-C6 102°; C5-C6-C7-O8 -53°; C6-C7-O8-H32 -70°; C12-C13-S14-C15 56°	13.18
5	C1-C2-C3-O4 2°; C2-C3-C5-C6 -104°; C5-C6-C7-O8 78°; C6-C7-O8-H32 -65°; C12-C13-S14-C15 -78°; hydrogen bond O8-H···O4 1.92 Å	13.34

CCC(=O)[C@H]1[C@H]2C[C@](Cl)(C#N)[C@H]2CC[C@H]1OC(F)(F)F:

conformer	shape	relative energy (kJ/mol)
1	C1-C2-C3-O4 7°; C2-C3-C5-C6 -178°; C14-C15-O16-C17 -78°; C15-O16-C17-F18 -50°	0.00
2	C1-C2-C3-O4 1°; C2-C3-C5-C6 -19°; C14-C15-O16-C17 -101°; C15-O16-C17-F18 56°; C3 on C5 equatorial; C7 on C6 axial; C8 on C12 axial; O16 on C15 axial	4.10
3	C1-C2-C3-O4 119°; C2-C3-C5-C6 -178°; C14-C15-O16-C17 -81°; C15-O16-C17-F18 -173°	4.46
4	C1-C2-C3-O4 -2°; C2-C3-C5-C6 32°; C14-C15-O16-C17 -89°; C15-O16-C17-F18 -55°; C3 on C5 equatorial; C7 on C6 axial; C8 on C12 axial; O16 on C15 axial	5.00
5	C1-C2-C3-O4 83°; C2-C3-C5-C6 161°; C14-C15-O16-C17 -105°; C15-O16-C17-F18 57°; C3 on C5 equatorial; C7 on C6 axial; C8 on C12 axial; O16 on C15 axial	5.23